A relaxed molecule: calculated positions (Å); atoms in the order of the SMILES, hydrogens last

**C=CN(C)Cc1cccs1**

atom x y z
C1 -1.98 1.55 -1.48
C2 -1.56 0.28 -1.35
N3 -1.46 -0.44 -0.18
C4 -1.69 0.27 1.06
C5 -0.43 -1.46 -0.13
C6 0.94 -0.92 0.22
C7 1.60 0.15 -0.31
C8 2.86 0.38 0.29
C9 3.14 -0.52 1.28
S10 1.86 -1.64 1.48
H11 -2.09 1.97 -2.46
H12 -2.24 2.17 -0.63
H13 -1.30 -0.29 -2.23
H14 -1.63 -0.43 1.89
H15 -2.69 0.71 1.04
H16 -0.96 1.06 1.22
H17 -0.72 -2.22 0.60
H18 -0.40 -1.95 -1.10
H19 1.18 0.76 -1.10
H20 3.53 1.17 0.01
H21 4.02 -0.59 1.90